## Proton affinities, calculated (gas phase, 298.15 K, ±2 kJ/mol)

### CC(=O)OC1CCC(C)C1

| ion formed | atom | proton affinity (kJ/mol) |
| --- | --- | --- |
| CC(=[OH+])OC1CCC(C)C1 | O | 849.4 |
| CC(=O)[OH+]C1CCC(C)C1 | O | 775.0 |

### CC(=O)OC1CCC(C2CCC2)C1

| ion formed | atom | proton affinity (kJ/mol) |
| --- | --- | --- |
| CC(=[OH+])OC1CCC(C2CCC2)C1 | O | 852.0 |
| CC(=O)[OH+]C1CCC(C2CCC2)C1 | O | 785.1 |

### CC(=O)OC1CCC(C=O)C1

| ion formed | atom | proton affinity (kJ/mol) |
| --- | --- | --- |
| CC(=[OH+])OC1CCC(C=O)C1 | O | 863.1 |

### CC(=O)OC1CCC(N(C)C)C1

| ion formed | atom | proton affinity (kJ/mol) |
| --- | --- | --- |
| CC(=O)OC1CCC([NH+](C)C)C1 | N | 998.1 |
| CC(=[OH+])OC1CCC(N(C)C)C1 | O | 855.1 |

### CC(=O)OC1CCC(OC(C)=O)C1

| ion formed | atom | proton affinity (kJ/mol) |
| --- | --- | --- |
| CC(=O)OC1CCC(OC(C)=[OH+])C1 | O | 846.3 |

### CC(=O)OC1CCC([N+](=O)[O-])C1

| ion formed | atom | proton affinity (kJ/mol) |
| --- | --- | --- |
| CC(=[OH+])OC1CCC([N+](=O)[O-])C1 | O | 841.9 |
| CC(=O)[OH+]C1CCC([N+](=O)[O-])C1 | O | 816.8 |

### CC(C)(C)C1CCC(O)C1

| ion formed | atom | proton affinity (kJ/mol) |
| --- | --- | --- |
| CC(C)(C)C1CCC([OH2+])C1 | O | 824.9 |

### CC(C)(C)C1CCC(c2ccncc2)C1

| ion formed | atom | proton affinity (kJ/mol) |
| --- | --- | --- |
| CC(C)(C)C1CCC(c2cc[nH+]cc2)C1 | N | 962.3 |